# Bond lengths and angles of C#C[C@H]1C=C(N)C1 (computed, gas phase, atoms numbered as in the SMILES, hydrogens last)

bond	length (Å)
C1#C2	1.207
C2-C3	1.457
C3-C4	1.521
C4=C5	1.344
C5-N6	1.379
C5-C7	1.505
C7-C3	1.571

angle	value (degrees)
C1-C2-C3	179.4
C2-C3-C4	117.2
C2-C3-C7	115.6
C4-C3-C7	85.9
C3-C4-C5	93.3
C4-C5-N6	136.3
C4-C5-C7	95.3
N6-C5-C7	128.2
C5-C7-C3	85.5